Conformers, computed (isolated molecules, atoms numbered as in the SMILES, hydrogens last, ±0.4 kJ/mol):

**C=C/C(N)=C(/C(N)(F)F)[C@@]12CO[C@]1(O)CC[C@H](O)[C@H]2O[C@H](C)OC**

conformer: shape | energy above the lowest (kJ/mol)
- 1: C1-C2-C3-N4 14°; C2-C3-N4-H28 44°; C3-C5-C6-N7 -68°; C5-C6-N7-H30 -57°; C3-C5-C10-C11 34°; hydrogen bond N4-H···N7 2.26 Å; hydrogen bond N7-H···O14 2.23 Å; hydrogen bond O18-H···O23 1.82 Å | 0.0
- 2: C1-C2-C3-N4 -13°; C2-C3-N4-H28 180°; C3-C5-C6-N7 58°; C5-C6-N7-H30 46°; C3-C5-C10-C11 37°; hydrogen bond N4-H···N7 2.29 Å; hydrogen bond N7-H···O20 2.22 Å; hydrogen bond O18-H···O23 2.29 Å | 14.6
- 3: C1-C2-C3-N4 29°; C2-C3-N4-H28 -3°; C3-C5-C6-N7 68°; C5-C6-N7-H30 -51°; C3-C5-C10-C11 -145°; hydrogen bond O18-H···O23 1.92 Å | 33.5
- 4: C1-C2-C3-N4 23°; C2-C3-N4-H28 -13°; C3-C5-C6-N7 67°; C5-C6-N7-H30 -166°; C3-C5-C10-C11 34° | 43.8
- 5: C1-C2-C3-N4 17°; C2-C3-N4-H28 171°; C3-C5-C6-N7 161°; C5-C6-N7-H30 -68°; C3-C5-C10-C11 28°; hydrogen bond N7-H···O20 2.28 Å | 48.8

**C=C[C@@H](N)c1ccnc(C)n1**

- 1: C1-C2-C3-N4 117°; C2-C3-N4-H16 73°; C2-C3-C5-C6 100° | 0.0
- 2: C1-C2-C3-N4 116°; C2-C3-N4-H16 -44°; C2-C3-C5-C6 101° | 0.1
- 3: C1-C2-C3-N4 -7°; C2-C3-N4-H16 -57°; C2-C3-C5-C6 -97° | 0.7
- 4: C1-C2-C3-N4 124°; C2-C3-N4-H16 167°; C2-C3-C5-C6 27° | 0.8
- 5: C1-C2-C3-N4 4°; C2-C3-N4-H16 -169°; C2-C3-C5-C6 91° | 2.7

**C=C[C@@H](N)c1nc([C@@H](N)OCC)co1**

- 1: C1-C2-C3-N4 127°; C2-C3-N4-H19 66°; C2-C3-C5-N6 -99°; N6-C7-C8-N9 -50°; C7-C8-N9-H22 172° | 0.0
- 2: C1-C2-C3-N4 128°; C2-C3-N4-H19 180°; C2-C3-C5-N6 -102°; N6-C7-C8-N9 56°; C7-C8-N9-H22 -71° | 0.4
- 3: C1-C2-C3-N4 -3°; C2-C3-N4-H19 -55°; C2-C3-C5-N6 95°; N6-C7-C8-N9 54°; C7-C8-N9-H22 -71° | 1.2
- 4: C1-C2-C3-N4 121°; C2-C3-N4-H19 -177°; C2-C3-C5-N6 132°; N6-C7-C8-N9 54°; C7-C8-N9-H22 -69° | 1.4
- 5: C1-C2-C3-N4 125°; C2-C3-N4-H19 62°; C2-C3-C5-N6 121°; N6-C7-C8-N9 -167°; C7-C8-N9-H22 -177° | 4.0

**C=C[C@@H](N[C@H](C)c1cccc2ncnnc12)c1nnn[nH]1**

- 1: C1-C2-C3-N4 125°; C2-C3-N4-C5 -168°; C3-N4-C5-C6 -178°; N4-C5-C7-C8 -122°; C2-C3-C17-N18 101° | 0.0
- 2: C1-C2-C3-N4 -129°; C2-C3-N4-C5 -163°; C3-N4-C5-C6 -179°; N4-C5-C7-C8 -125°; C2-C3-C17-N18 99°; hydrogen bond N4-H···N15 2.30 Å | 0.5
- 3: C1-C2-C3-N4 116°; C2-C3-N4-C5 -168°; C3-N4-C5-C6 -165°; N4-C5-C7-C8 67°; C2-C3-C17-N18 -32°; hydrogen bond N21-H···N15 2.05 Å | 2.3
- 4: C1-C2-C3-N4 -127°; C2-C3-N4-C5 -165°; C3-N4-C5-C6 -160°; N4-C5-C7-C8 72°; C2-C3-C17-N18 -46°; hydrogen bond N21-H···N15 2.08 Å | 3.0
- 5: C1-C2-C3-N4 134°; C2-C3-N4-C5 -87°; C3-N4-C5-C6 -165°; N4-C5-C7-C8 61°; C2-C3-C17-N18 -151°; hydrogen bond N4-H···N18 2.28 Å | 10.7

**C=C[C@@H](NC(F)F)[C@@H]1CCCC[C@@H]1Cl**

- 1: C1-C2-C3-N4 124°; C2-C3-N4-C5 -71°; C3-N4-C5-F6 -166°; C2-C3-C8-C9 178°; C3 on C8 equatorial; Cl14 on C13 axial | 0.0
- 2: C1-C2-C3-N4 125°; C2-C3-N4-C5 -64°; C3-N4-C5-F6 179°; C2-C3-C8-C9 -77°; C3 on C8 equatorial; Cl14 on C13 axial | 1.7
- 3: C1-C2-C3-N4 109°; C2-C3-N4-C5 55°; C3-N4-C5-F6 -175°; C2-C3-C8-C9 -177°; C3 on C8 equatorial; Cl14 on C13 axial | 5.9
- 4: C1-C2-C3-N4 124°; C2-C3-N4-C5 -156°; C3-N4-C5-F6 -73°; C2-C3-C8-C9 52°; C3 on C8 equatorial; Cl14 on C13 axial | 6.2
- 5: C1-C2-C3-N4 -13°; C2-C3-N4-C5 -74°; C3-N4-C5-F6 165°; C2-C3-C8-C9 168°; C3 on C8 equatorial; Cl14 on C13 axial | 6.2

**C=C[C@@H](NC(F)F)[C@@H]1CCCC[C@H]1Cl**

- 1: C1-C2-C3-N4 -14°; C2-C3-N4-C5 -76°; C3-N4-C5-F6 -67°; C2-C3-C8-C9 -68°; C3 on C8 equatorial; Cl14 on C13 equatorial | 0.0
- 2: C1-C2-C3-N4 12°; C2-C3-N4-C5 68°; C3-N4-C5-F6 -152°; C2-C3-C8-C9 -54°; C3 on C8 equatorial; Cl14 on C13 equatorial | 1.6
- 3: C1-C2-C3-N4 129°; C2-C3-N4-C5 -95°; C3-N4-C5-F6 50°; C2-C3-C8-C9 -67°; C3 on C8 equatorial; Cl14 on C13 equatorial | 2.3
- 4: C1-C2-C3-N4 128°; C2-C3-N4-C5 -79°; C3-N4-C5-F6 -67°; C2-C3-C8-C9 81°; C3 on C8 equatorial; Cl14 on C13 equatorial | 6.8
- 5: C1-C2-C3-N4 -106°; C2-C3-N4-C5 -93°; C3-N4-C5-F6 -179°; C2-C3-C8-C9 -173°; C3 on C8 axial; Cl14 on C13 axial | 11.7